Bond lengths and angles of CC/C=C\c1ccncc1 (computed, gas phase, atoms numbered as in the SMILES, hydrogens last)

| bond | length (Å) |
| --- | --- |
| C1-C2 | 1.528 |
| C2-C3 | 1.497 |
| C3=C4 | 1.340 |
| C4-C5 | 1.472 |
| C5:C6 | 1.396 |
| C6:C7 | 1.387 |
| C7:N8 | 1.336 |
| N8:C9 | 1.335 |
| C9:C10 | 1.389 |
| C10:C5 | 1.395 |

| angle | value (degrees) |
| --- | --- |
| C1-C2-C3 | 112.2 |
| C2-C3-C4 | 127.7 |
| C3-C4-C5 | 127.0 |
| C4-C5-C6 | 119.9 |
| C4-C5-C10 | 123.5 |
| C6-C5-C10 | 116.7 |
| C5-C6-C7 | 119.6 |
| C6-C7-N8 | 123.9 |
| C7-N8-C9 | 116.4 |
| N8-C9-C10 | 124.1 |
| C9-C10-C5 | 119.4 |